Computed electron affinities of radicals (gas phase, 298.15 K, ±2 kJ/mol)

radical                         anion                            electron affinity (kJ/mol)
CC(=O)OC(C[O])c1ccco1           CC(=O)OC(C[O-])c1ccco1           213
[CH2]C(=O)OC(CO)c1ccco1         [CH2-]C(=O)OC(CO)c1ccco1         214
[CH2]S(=O)C(COC(F)(F)F)OC(C)=O  [CH2-]S(=O)C(COC(F)(F)F)OC(C)=O  231
[CH2]C(=O)OC(CO)OC(F)(F)F       [CH2-]C(=O)OC(CO)OC(F)(F)F       240
CC(=O)OC(C[O])OC(F)(F)F         CC(=O)OC(C[O-])OC(F)(F)F         255
[CH2]C(=O)OC(COC(F)(F)F)S(C)=O  [CH2-]C(=O)OC(COC(F)(F)F)S(C)=O  259